**Conformers of NC(=O)[C@@H](N)C(=O)NCC(F)(F)F, calculated (gas phase, atoms numbered as in the SMILES, hydrogens last, ±0.1 kcal/mol)**

conformer	shape	ΔE (kcal/mol)
1	H14-N1-C2-O3 -8°; N1-C2-C4-N5 -175°; C2-C4-N5-H17 -124°; C2-C4-C6-O7 61°; C4-C6-N8-C9 -179°; hydrogen bond N1-H···O7 2.03 Å; hydrogen bond N5-H···O3 2.06 Å; hydrogen bond N8-H···N5 2.09 Å	0.00
2	H14-N1-C2-O3 -8°; N1-C2-C4-N5 -174°; C2-C4-N5-H17 -122°; C2-C4-C6-O7 62°; C4-C6-N8-C9 178°; hydrogen bond N1-H···O7 2.02 Å; hydrogen bond N5-H···O3 2.06 Å; hydrogen bond N8-H···N5 2.10 Å	0.15
3	H14-N1-C2-O3 0°; N1-C2-C4-N5 -4°; C2-C4-N5-H17 131°; C2-C4-C6-O7 -136°; C4-C6-N8-C9 179°; hydrogen bond N5-H···O7 2.07 Å; hydrogen bond N8-H···O3 1.96 Å	0.44
4	H14-N1-C2-O3 179°; N1-C2-C4-N5 -5°; C2-C4-N5-H17 134°; C2-C4-C6-O7 -137°; C4-C6-N8-C9 -177°; hydrogen bond N5-H···O7 2.08 Å; hydrogen bond N8-H···O3 1.95 Å	0.53